Geometry (computed, isolated molecules, Å, at the energy minimum):

C=C(C)/C=C/OCC(=C)C, C9H14O:

Rotational constants (GHz): 3.693, 0.484, 0.454

24
C9H14O
H 1.942 -0.794 -3.089
H -1.522 0.564 0.397
H 2.624 2.596 -3.148
C 2.594 -0.052 -2.627
H 3.213 -0.572 -1.894
H -3.435 -1.202 0.866
C 1.937 2.320 -2.362
H -1.047 0.447 3.785
C -1.758 -0.288 3.433
H 1.363 3.109 -1.896
C 0.862 0.696 -0.911
H -2.238 -2.460 1.119
C -2.777 -1.652 1.612
C -0.925 0.025 1.143
C 1.797 1.042 -1.978
H -3.389 -2.069 2.409
C -1.817 -0.634 2.146
C 0.665 -0.564 -0.493
H 1.191 -1.403 -0.924
H -0.248 0.734 1.625
H 3.245 0.357 -3.396
H 0.321 1.517 -0.462
H -2.424 -0.729 4.162
O -0.172 -0.986 0.482

C=C(C)/C=C\OCC(=C)C, C9H14O:

Rotational constants (GHz): 2.793, 0.632, 0.610

24
C9H14O
H -3.082 3.370 -0.376
H 1.190 -3.836 1.229
H -0.021 2.302 -1.574
C -1.441 2.096 0.024
H -0.698 -1.628 -0.682
C 1.936 -0.742 -0.132
C 1.243 -2.053 0.104
C -1.039 1.949 -1.416
H -1.037 1.559 2.085
H 2.476 -2.603 1.723
C 1.655 -2.873 1.072
H -2.792 2.960 1.405
C 0.097 -2.363 -0.808
H -1.056 0.904 -1.721
C -2.497 2.850 0.370
H 2.675 -0.549 0.650
H -1.714 2.515 -2.054
H -0.308 -3.353 -0.607
C -0.687 1.413 1.072
C 0.392 0.626 0.959
H 0.411 -2.318 -1.852
H 2.442 -0.747 -1.097
O 1.018 0.347 -0.214
H 0.835 0.174 1.840

C=C(C)/C=C/OCC1CCC1, C10H16O:

Rotational constants (GHz): 3.681, 0.383, 0.369

27
C10H16O
H -3.376 -2.681 1.910
C -3.245 -2.395 0.869
H -1.068 -2.585 0.957
H 2.663 2.602 1.618
C -0.816 -0.424 -0.728
H -1.106 0.545 -1.148
C -2.024 -1.296 -0.513
H -1.737 -3.541 -0.385
C 0.935 0.547 0.516
C 3.250 2.524 -1.523
H -3.943 -0.333 0.218
H 3.647 1.170 1.345
O -0.177 -0.219 0.524
H 2.794 2.398 -2.495
H 1.336 0.636 1.516
C 1.512 1.142 -0.540
C -3.072 -0.894 0.550
H -2.591 -0.370 1.374
H -2.510 -1.448 -1.479
H 4.144 3.127 -1.463
C 3.355 2.131 0.919
H -4.046 -2.834 0.275
C -1.866 -2.646 0.220
H 4.243 2.755 0.842
H 1.089 1.036 -1.529
C 2.721 1.952 -0.430
H -0.112 -0.901 -1.418

C=C(C)/C=C/OCCC#N, C8H11NO:

Rotational constants (GHz): 3.688, 0.454, 0.407

21
C8H11NO
H 1.601 -2.906 0.547
H -1.157 -3.676 -1.734
H 0.888 -0.636 0.523
H -2.151 -2.373 -1.077
H 0.228 3.830 -0.054
C 0.798 -3.170 -0.127
C -0.065 -2.247 -0.575
C 0.158 3.300 0.895
H -1.097 -2.063 -2.451
H 0.715 -4.205 -0.426
C 1.188 3.802 1.802
C 0.071 -0.856 -0.150
C 0.325 1.807 0.665
H -1.584 -0.066 -1.228
C -1.179 -2.612 -1.511
N 2.013 4.172 2.521
H 0.244 1.261 1.608
H 1.300 1.592 0.222
H -0.823 3.501 1.321
O -0.712 1.429 -0.215
C -0.759 0.115 -0.557